Reaction thermochemistry (computed, gas phase, 298.15 K, machine-learned potential, ±1.9 kJ/mol)

reaction: heat of reaction (kJ/mol); Gibbs energy of reaction (kJ/mol)
CC(=O)CC=N + C#N (hydrogen cyanide) ⇌ CC(O)(C#N)CC=N: -59.2; -6.1
CC(=O)OC=N + ClCl (chlorine) ⇌ N=COC(=O)CCl + Cl (hydrogen chloride): -92.4; -89.7
CC(C)C=N + ClCl (chlorine) ⇌ CC(C=N)CCl + Cl (hydrogen chloride): -120.5; -117.7
CC=N + ClCl (chlorine) ⇌ N=CCCl + Cl (hydrogen chloride): -112.2; -109.8
COC(=O)C=N + [H][H] (hydrogen) ⇌ COC(=O)CN: -108.6; -75.1
COC=N + ClCl (chlorine) ⇌ N=COCCl + Cl (hydrogen chloride): -108.2; -106.1
COCC=N + ClCl (chlorine) ⇌ N=CCOCCl + Cl (hydrogen chloride): -131.7; -129.1
CP(C)C=N + [H][H] (hydrogen) ⇌ CP(C)CN: -98.8; -62.6